## Conformers (calculated, gas phase, atoms numbered as in the SMILES, hydrogens last, ±0.1 kcal/mol)

### CCCN(C)/C=C/OC(F)(F)F

| conformer | shape | ΔE (kcal/mol) |
| --- | --- | --- |
| 1 | C1-C2-C3-N4 179°; C2-C3-N4-C5 68°; C3-N4-C6-C7 150°; C6-C7-O8-C9 115°; C7-O8-C9-F10 -64° | 0.00 |
| 2 | C1-C2-C3-N4 -179°; C2-C3-N4-C5 -67°; C3-N4-C6-C7 -149°; C6-C7-O8-C9 114°; C7-O8-C9-F10 177° | 0.13 |
| 3 | C1-C2-C3-N4 -60°; C2-C3-N4-C5 -61°; C3-N4-C6-C7 -155°; C6-C7-O8-C9 111°; C7-O8-C9-F10 177° | 0.25 |
| 4 | C1-C2-C3-N4 55°; C2-C3-N4-C5 -165°; C3-N4-C6-C7 145°; C6-C7-O8-C9 -111°; C7-O8-C9-F10 -57° | 1.04 |
| 5 | C1-C2-C3-N4 178°; C2-C3-N4-C5 69°; C3-N4-C6-C7 -8°; C6-C7-O8-C9 177°; C7-O8-C9-F10 179° | 2.21 |

### CCCN(C)/C=C\OC(F)(F)F

| conformer | shape | ΔE (kcal/mol) |
| --- | --- | --- |
| 1 | C1-C2-C3-N4 -60°; C2-C3-N4-C5 -63°; C3-N4-C6-C7 -158°; C6-C7-O8-C9 114°; C7-O8-C9-F10 178° | 0.00 |
| 2 | C1-C2-C3-N4 -175°; C2-C3-N4-C5 -74°; C3-N4-C6-C7 16°; C6-C7-O8-C9 -143°; C7-O8-C9-F10 -60° | 0.07 |
| 3 | C1-C2-C3-N4 -180°; C2-C3-N4-C5 -69°; C3-N4-C6-C7 -155°; C6-C7-O8-C9 118°; C7-O8-C9-F10 -62° | 0.25 |
| 4 | C1-C2-C3-N4 -179°; C2-C3-N4-C5 -69°; C3-N4-C6-C7 -154°; C6-C7-O8-C9 -120°; C7-O8-C9-F10 -178° | 0.53 |
| 5 | C1-C2-C3-N4 -176°; C2-C3-N4-C5 -106°; C3-N4-C6-C7 -14°; C6-C7-O8-C9 -132°; C7-O8-C9-F10 179° | 1.36 |

### CCCN(C)/C=C/SC

| conformer | shape | ΔE (kcal/mol) |
| --- | --- | --- |
| 1 | C1-C2-C3-N4 -60°; C2-C3-N4-C5 -63°; C3-N4-C6-C7 -159°; C6-C7-S8-C9 -113° | 0.00 |
| 2 | C1-C2-C3-N4 -60°; C2-C3-N4-C5 -63°; C3-N4-C6-C7 -159°; C6-C7-S8-C9 105° | 0.08 |
| 3 | C1-C2-C3-N4 -179°; C2-C3-N4-C5 -69°; C3-N4-C6-C7 -154°; C6-C7-S8-C9 -117° | 0.15 |
| 4 | C1-C2-C3-N4 -179°; C2-C3-N4-C5 -69°; C3-N4-C6-C7 -153°; C6-C7-S8-C9 107° | 0.22 |

### CCCN(C)/C=C\SC

| conformer | shape | ΔE (kcal/mol) |
| --- | --- | --- |
| 1 | C1-C2-C3-N4 -176°; C2-C3-N4-C5 -76°; C3-N4-C6-C7 14°; C6-C7-S8-C9 -133° | 0.00 |
| 2 | C1-C2-C3-N4 177°; C2-C3-N4-C5 81°; C3-N4-C6-C7 -20°; C6-C7-S8-C9 -79° | 0.37 |
| 3 | C1-C2-C3-N4 -60°; C2-C3-N4-C5 -65°; C3-N4-C6-C7 -160°; C6-C7-S8-C9 123° | 0.70 |
| 4 | C1-C2-C3-N4 60°; C2-C3-N4-C5 66°; C3-N4-C6-C7 162°; C6-C7-S8-C9 -103° | 0.79 |